Isomers, computed (isolated molecules, 298.15 K)

**C19H27NO2 (±0.014 eV)**

| isomer | enthalpy above the lowest of these (eV) |
| --- | --- |
| CC(=O)c1ccccc1CCC[C@H]1CNC[C@@H]2CCOC[C@@H]12 | 0.129 |
| CC(=O)c1ccccc1CCC[C@H]1CNC[C@H]2CCOC[C@@H]12 | 0.060 |
| CC(=O)c1ccccc1CCC[C@H]1CNC[C@@H]2CCOC[C@H]12 | 0.034 |
| CC(=O)c1ccccc1CCC[C@H]1CNC[C@H]2CCOC[C@H]12 | 0.000 |

**C10H15F3O2S (±0.011 eV)**

| isomer | enthalpy above the lowest of these (eV) |
| --- | --- |
| O[C@H]1C[C@H]2CC[C@@H](OC(F)(F)F)[C@H]2CCS1 | 0.208 |
| O[C@H]1C[C@H]2CC[C@H](OC(F)(F)F)[C@@H]2CCS1 | 0.060 |
| O[C@H]1C[C@H]2CC[C@@H](OC(F)(F)F)[C@@H]2CCS1 | 0.042 |
| O[C@H]1C[C@@H]2CC[C@H](OC(F)(F)F)[C@H]2CCS1 | 0.000 |

**C7H11NO4 (±0.01 eV)**

| isomer | enthalpy above the lowest of these (eV) |
| --- | --- |
| CC(=O)NCOC(=O)/C=C\CO | 0.039 |
| CC(=O)NCOC(=O)/C=C/CO | 0.000 |

**C15H20F2N2O3 (±0.04 eV)**

| isomer | enthalpy above the lowest of these (eV) |
| --- | --- |
| O=C(c1ccccc1)N1CC[C@H](C(F)F)[C@@H](CCO)[C@@H]1NO | 1.289 |
| C[C@H]1C[C@](N)(C(=O)O)NC[C@@H]1[C@@H](CF)Oc1cccc(F)c1 | 0.000 |

**C12H17NO2S (±0.011 eV)**

| isomer | enthalpy above the lowest of these (eV) |
| --- | --- |
| CO/C(Cc1ccc(OC)cc1)=N\CSC | 0.153 |
| CO/C(Cc1ccc(OC)cc1)=N/CSC | 0.000 |

**C7H8ClNO3 (±0.02 eV)**

| isomer | enthalpy above the lowest of these (eV) |
| --- | --- |
| O=[N+]([O-])CC[C@H](Cl)c1ccco1 | 2.997 |
| CCc1nc(Cl)oc1C(=O)OC | 0.091 |
| O=C(O)[C@H](NCCl)c1ccco1 | 0.063 |
| O=C1NC(=O)[C@H](CCl)[C@H]1[C@H]1CO1 | 0.000 |

**C4H10N2O2 (±0.016 eV)**

| isomer | enthalpy above the lowest of these (eV) |
| --- | --- |
| C[C@H](N)CC[N+](=O)[O-] | 2.927 |
| CC(C)(N)C[N+](=O)[O-] | 2.835 |
| CC(C)(CN)[N+](=O)[O-] | 2.812 |
| CC(=O)O[C@H](N)CN | 0.000 |

**C7H7ClF4O2S2 (±0.011 eV)**

| isomer | enthalpy above the lowest of these (eV) |
| --- | --- |
| O=C(F)[C@]1(CCl)SCC[C@@H](OC(F)(F)F)S1 | 0.068 |
| O=C(F)[C@]1(CCl)SCC[C@H](OC(F)(F)F)S1 | 0.000 |